# Calculated vibrations (isolated molecules, harmonic)

## NC[C@@H](CC(N)=O)B(O)O, C4H11BN2O3

Vibrational wavenumbers, cm⁻¹: 55, 89, 145, 158, 176, 205, 230, 295, 298, 366, 448, 486, 524, 545, 564, 578, 663, 675, 744, 790, 853, 872, 885, 925, 966, 1033, 1038, 1075, 1090, 1144, 1169, 1179, 1218, 1247, 1305, 1338, 1347, 1410, 1426, 1431, 1445, 1502, 1527, 1641, 1653, 1734, 3012, 3023, 3062, 3071, 3122, 3486, 3521, 3538, 3569, 3683, 3849
Zero-point energy: 463 kJ/mol
Entropy at 298.15 K (vibrations below 60 cm^-1 counted as 60): 421.2 J/(mol K)
Rotational constants (GHz): 1.645, 1.122, 0.751

## COC(=O)/C=C\C=C\OC(F)(F)F, C7H7F3O3

Vibrational wavenumbers, cm⁻¹: 18, 39, 62, 64, 137, 140, 148, 167, 228, 243, 301, 358, 416, 424, 457, 467, 575, 625, 652, 696, 716, 767, 828, 856, 903, 922, 966, 1015, 1043, 1127, 1173, 1186, 1213, 1216, 1227, 1251, 1269, 1296, 1328, 1368, 1456, 1484, 1496, 1508, 1662, 1710, 1770, 3066, 3148, 3152, 3181, 3204, 3213, 3232
Zero-point energy: 366 kJ/mol
Entropy at 298.15 K (vibrations below 60 cm^-1 counted as 60): 482.3 J/(mol K)
Rotational constants (GHz): 2.716, 0.230, 0.220

## OCCC=C=CCc1ccc(F)cc1, C12H13FO

Vibrational wavenumbers, cm⁻¹: 24, 43, 46, 81, 98, 130, 182, 220, 262, 307, 333, 382, 392, 422, 427, 442, 457, 518, 607, 644, 659, 684, 720, 776, 832, 837, 847, 866, 884, 910, 930, 951, 961, 977, 1002, 1035, 1078, 1101, 1111, 1149, 1177, 1200, 1207, 1235, 1245, 1266, 1289, 1320, 1337, 1356, 1374, 1390, 1427, 1448, 1454, 1475, 1490, 1515, 1554, 1644, 1660, 2020, 3012, 3026, 3030, 3071, 3076, 3105, 3136, 3138, 3181, 3182, 3215, 3219, 3795
Zero-point energy: 578 kJ/mol
Entropy at 298.15 K (vibrations below 60 cm^-1 counted as 60): 485.6 J/(mol K)
Rotational constants (GHz): 0.949, 0.483, 0.406

## CP(C)C/C(=N/O)Oc1ccccc1, C10H14NO2P

Vibrational wavenumbers, cm⁻¹: 24, 38, 47, 77, 114, 145, 190, 206, 212, 222, 235, 276, 305, 322, 360, 384, 416, 420, 498, 513, 621, 639, 686, 697, 703, 726, 752, 760, 788, 828, 836, 840, 895, 908, 938, 951, 970, 979, 997, 1002, 1020, 1046, 1100, 1156, 1170, 1190, 1226, 1248, 1303, 1318, 1327, 1334, 1356, 1404, 1448, 1465, 1468, 1476, 1482, 1493, 1530, 1643, 1650, 1710, 3024, 3027, 3032, 3113, 3113, 3118, 3129, 3137, 3184, 3191, 3200, 3208, 3214, 3844
Zero-point energy: 590 kJ/mol
Entropy at 298.15 K (vibrations below 60 cm^-1 counted as 60): 509.8 J/(mol K)
Rotational constants (GHz): 0.980, 0.408, 0.339

## CP(C)C/C(=N\O)Oc1ccccc1, C10H14NO2P

Vibrational wavenumbers, cm⁻¹: 10, 30, 48, 77, 98, 145, 175, 212, 226, 240, 256, 283, 293, 339, 346, 378, 418, 433, 494, 563, 584, 624, 672, 680, 702, 726, 746, 756, 788, 825, 839, 845, 892, 921, 934, 937, 971, 980, 1002, 1017, 1024, 1043, 1092, 1160, 1172, 1182, 1239, 1243, 1317, 1319, 1322, 1336, 1345, 1410, 1450, 1460, 1466, 1476, 1476, 1489, 1529, 1645, 1646, 1710, 3028, 3037, 3072, 3113, 3124, 3131, 3139, 3139, 3185, 3193, 3203, 3209, 3214, 3852
Zero-point energy: 590 kJ/mol
Entropy at 298.15 K (vibrations below 60 cm^-1 counted as 60): 509.9 J/(mol K)
Rotational constants (GHz): 1.176, 0.348, 0.323

## C[P@@](CCl)[C@@H]1CN(C=O)[C@H]2CC[C@H](N)[C@@H](CCB(O)O)C[C@@H]12, C14H27BClN2O3P

Vibrational wavenumbers, cm⁻¹: 20, 28, 34, 47, 54, 63, 75, 92, 106, 122, 126, 138, 166, 176, 198, 210, 211, 230, 253, 276, 279, 288, 315, 335, 340, 356, 367, 389, 400, 403, 436, 446, 452, 476, 504, 543, 572, 583, 610, 626, 669, 712, 753, 766, 772, 775, 794, 813, 848, 849, 873, 884, 898, 902, 910, 928, 948, 952, 961, 979, 1016, 1028, 1031, 1041, 1055, 1070, 1083, 1101, 1106, 1118, 1135, 1146, 1150, 1158, 1175, 1192, 1211, 1219, 1229, 1240, 1248, 1261, 1288, 1289, 1307, 1311, 1317, 1328, 1333, 1354, 1358, 1366, 1371, 1377, 1386, 1402, 1404, 1408, 1411, 1414, 1418, 1420, 1442, 1448, 1469, 1473, 1479, 1489, 1491, 1508, 1515, 1524, 1657, 1737, 2976, 2980, 2995, 3003, 3017, 3022, 3023, 3026, 3028, 3030, 3033, 3039, 3040, 3072, 3072, 3074, 3081, 3084, 3088, 3101, 3121, 3127, 3138, 3489, 3583, 3861, 3868
Zero-point energy: 1099 kJ/mol
Entropy at 298.15 K (vibrations below 60 cm^-1 counted as 60): 689.6 J/(mol K)
Rotational constants (GHz): 0.260, 0.203, 0.137